## Computed deprotonation enthalpies of O=[N+]([O-])c1cnc(S)nc1 (gas phase, 298.15 K, machine-learned potential, ±0.02 eV)

ion formed: atom; deprotonation enthalpy (eV)
- O=[N+]([O-])c1cnc([S-])nc1: S; 13.963